Bond dissociation enthalpies (computed, gas phase, 298.15 K, machine-learned potential, ±2 kJ/mol)

C=CCNCC1CC1:

{"bond": "C-C", "radicals_formed": "vinyl radical ([CH]=C) + [CH2]NCC1CC1", "bond_dissociation_enthalpy_kj_per_mol": 388}
{"bond": "C-N", "radicals_formed": "allyl radical ([CH2]C=C) + [NH]CC1CC1", "bond_dissociation_enthalpy_kj_per_mol": 285}
{"bond": "C-N", "radicals_formed": "C=CC[NH] + [CH2]C1CC1", "bond_dissociation_enthalpy_kj_per_mol": 338}
{"bond": "C-C", "radicals_formed": "[CH2]NCC=C + [CH]1CC1", "bond_dissociation_enthalpy_kj_per_mol": 383}
{"bond": "C-H", "radicals_formed": "[CH]=CCNCC1CC1 + hydrogen atom ([H])", "bond_dissociation_enthalpy_kj_per_mol": 465}
{"bond": "C-H", "radicals_formed": "C=[C]CNCC1CC1 + hydrogen atom ([H])", "bond_dissociation_enthalpy_kj_per_mol": 452}
{"bond": "C-H", "radicals_formed": "C=C[CH]NCC1CC1 + hydrogen atom ([H])", "bond_dissociation_enthalpy_kj_per_mol": 323}
{"bond": "N-H", "radicals_formed": "C=CC[N]CC1CC1 + hydrogen atom ([H])", "bond_dissociation_enthalpy_kj_per_mol": 400}
{"bond": "C-H", "radicals_formed": "C=CCN[CH]C1CC1 + hydrogen atom ([H])", "bond_dissociation_enthalpy_kj_per_mol": 382}
{"bond": "C-H", "radicals_formed": "C=CCNC[C]1CC1 + hydrogen atom ([H])", "bond_dissociation_enthalpy_kj_per_mol": 447}
{"bond": "C-H", "radicals_formed": "C=CCNCC1[CH]C1 + hydrogen atom ([H])", "bond_dissociation_enthalpy_kj_per_mol": 456}

N#Cc1cccc(C#N)c1:

{"bond": "C-C", "radicals_formed": "[C]#N + N#Cc1c[c]ccc1", "bond_dissociation_enthalpy_kj_per_mol": 552}
{"bond": "C-H", "radicals_formed": "N#Cc1[c]ccc(C#N)c1 + hydrogen atom ([H])", "bond_dissociation_enthalpy_kj_per_mol": 482}
{"bond": "C-H", "radicals_formed": "N#Cc1c[c]cc(C#N)c1 + hydrogen atom ([H])", "bond_dissociation_enthalpy_kj_per_mol": 478}
{"bond": "C-H", "radicals_formed": "N#Cc1[c]c(C#N)ccc1 + hydrogen atom ([H])", "bond_dissociation_enthalpy_kj_per_mol": 487}